## Conformers, calculated (gas phase, atoms numbered as in the SMILES, hydrogens last, machine-learned potential, ±0.1 kcal/mol)

### CC(C)N[C@H](C(=O)O)[Si](C)(C)C

{"conformer": "1", "shape": "C1-C2-N4-C5 67°; C2-N4-C5-C6 -100°; N4-C5-C6-O7 165°; C5-C6-O8-H22 6°; N4-C5-Si9-C10 -55°; hydrogen bond O8-H···N4 1.91 Å", "relative_energy_kcal_per_mol": 0.00}
{"conformer": "2", "shape": "C1-C2-N4-C5 -77°; C2-N4-C5-C6 -69°; N4-C5-C6-O7 -27°; C5-C6-O8-H22 176°; N4-C5-Si9-C10 51°", "relative_energy_kcal_per_mol": 0.37}
{"conformer": "3", "shape": "C1-C2-N4-C5 167°; C2-N4-C5-C6 -90°; N4-C5-C6-O7 165°; C5-C6-O8-H22 3°; N4-C5-Si9-C10 69°; hydrogen bond O8-H···N4 1.90 Å", "relative_energy_kcal_per_mol": 0.39}
{"conformer": "4", "shape": "C1-C2-N4-C5 -65°; C2-N4-C5-C6 -100°; N4-C5-C6-O7 165°; C5-C6-O8-H22 6°; N4-C5-Si9-C10 -56°; hydrogen bond O8-H···N4 1.90 Å", "relative_energy_kcal_per_mol": 1.28}
{"conformer": "5", "shape": "C1-C2-N4-C5 180°; C2-N4-C5-C6 -86°; N4-C5-C6-O7 -28°; C5-C6-O8-H22 176°; N4-C5-Si9-C10 173°", "relative_energy_kcal_per_mol": 1.37}

### CSNC(=O)NCC#N

{"conformer": "1", "shape": "C1-S2-N3-C4 -77°; S2-N3-C4-O5 164°; N3-C4-N6-C7 169°; C4-N6-C7-C8 -96°", "relative_energy_kcal_per_mol": 0.00}
{"conformer": "2", "shape": "C1-S2-N3-C4 -85°; S2-N3-C4-O5 177°; N3-C4-N6-C7 -169°; C4-N6-C7-C8 87°", "relative_energy_kcal_per_mol": 0.29}
{"conformer": "3", "shape": "C1-S2-N3-C4 -70°; S2-N3-C4-O5 0°; N3-C4-N6-C7 171°; C4-N6-C7-C8 -83°", "relative_energy_kcal_per_mol": 3.86}
{"conformer": "4", "shape": "C1-S2-N3-C4 70°; S2-N3-C4-O5 -1°; N3-C4-N6-C7 -173°; C4-N6-C7-C8 -173°", "relative_energy_kcal_per_mol": 4.00}

### COC(=O)CNC(=O)CCC#N

{"conformer": "1", "shape": "C1-O2-C3-O4 0°; O2-C3-C5-N6 -180°; C3-C5-N6-C7 -180°; C5-N6-C7-O8 0°; N6-C7-C9-C10 180°", "relative_energy_kcal_per_mol": 0.00}
{"conformer": "2", "shape": "C1-O2-C3-O4 0°; O2-C3-C5-N6 -179°; C3-C5-N6-C7 -179°; C5-N6-C7-O8 1°; N6-C7-C9-C10 -164°", "relative_energy_kcal_per_mol": 0.01}
{"conformer": "3", "shape": "C1-O2-C3-O4 0°; O2-C3-C5-N6 -179°; C3-C5-N6-C7 -177°; C5-N6-C7-O8 -2°; N6-C7-C9-C10 -138°", "relative_energy_kcal_per_mol": 0.16}
{"conformer": "4", "shape": "C1-O2-C3-O4 1°; O2-C3-C5-N6 174°; C3-C5-N6-C7 -77°; C5-N6-C7-O8 -15°; N6-C7-C9-C10 170°", "relative_energy_kcal_per_mol": 0.81}
{"conformer": "5", "shape": "C1-O2-C3-O4 1°; O2-C3-C5-N6 170°; C3-C5-N6-C7 -71°; C5-N6-C7-O8 -12°; N6-C7-C9-C10 -150°", "relative_energy_kcal_per_mol": 1.00}

### CC(C)(C)CC(=O)c1cccc(CN)c1

{"conformer": "1", "shape": "C1-C2-C5-C6 64°; C2-C5-C6-O7 -82°; C5-C6-C8-C9 -177°; C11-C12-C13-N14 139°; C12-C13-N14-H32 -66°", "relative_energy_kcal_per_mol": 0.00}
{"conformer": "2", "shape": "C1-C2-C5-C6 -180°; C2-C5-C6-O7 -1°; C5-C6-C8-C9 -179°; C11-C12-C13-N14 -139°; C12-C13-N14-H32 67°", "relative_energy_kcal_per_mol": 0.11}
{"conformer": "3", "shape": "C1-C2-C5-C6 179°; C2-C5-C6-O7 2°; C5-C6-C8-C9 1°; C11-C12-C13-N14 44°; C12-C13-N14-H32 66°", "relative_energy_kcal_per_mol": 0.14}
{"conformer": "4", "shape": "C1-C2-C5-C6 -62°; C2-C5-C6-O7 3°; C5-C6-C8-C9 179°; C11-C12-C13-N14 -43°; C12-C13-N14-H32 -65°", "relative_energy_kcal_per_mol": 0.43}
{"conformer": "5", "shape": "C1-C2-C5-C6 61°; C2-C5-C6-O7 2°; C5-C6-C8-C9 -3°; C11-C12-C13-N14 -92°; C12-C13-N14-H32 -59°", "relative_energy_kcal_per_mol": 0.44}

### [SiH3]C/C=C\c1ccccc1

{"conformer": "1", "shape": "Si1-C2-C3-C4 -108°; C3-C4-C5-C6 -141°", "relative_energy_kcal_per_mol": 0.00}
{"conformer": "2", "shape": "Si1-C2-C3-C4 106°; C3-C4-C5-C6 51°", "relative_energy_kcal_per_mol": 0.81}
{"conformer": "3", "shape": "Si1-C2-C3-C4 -100°; C3-C4-C5-C6 -52°", "relative_energy_kcal_per_mol": 0.84}

### COc1ccc([C@H](Br)CC(=O)O)cc1

{"conformer": "1", "shape": "C1-O2-C3-C4 -179°; C5-C6-C7-Br8 63°; C6-C7-C9-C10 -67°; C7-C9-C10-O11 -26°; C9-C10-O12-H23 178°", "relative_energy_kcal_per_mol": 0.00}
{"conformer": "2", "shape": "C1-O2-C3-C4 -179°; C5-C6-C7-Br8 73°; C6-C7-C9-C10 -169°; C7-C9-C10-O11 32°; C9-C10-O12-H23 -178°", "relative_energy_kcal_per_mol": 0.31}
{"conformer": "3", "shape": "C1-O2-C3-C4 180°; C5-C6-C7-Br8 -108°; C6-C7-C9-C10 -168°; C7-C9-C10-O11 30°; C9-C10-O12-H23 -178°", "relative_energy_kcal_per_mol": 0.49}
{"conformer": "4", "shape": "C1-O2-C3-C4 179°; C5-C6-C7-Br8 -107°; C6-C7-C9-C10 -58°; C7-C9-C10-O11 131°; C9-C10-O12-H23 180°", "relative_energy_kcal_per_mol": 0.71}
{"conformer": "5", "shape": "C1-O2-C3-C4 -178°; C5-C6-C7-Br8 69°; C6-C7-C9-C10 -177°; C7-C9-C10-O11 -136°; C9-C10-O12-H23 180°", "relative_energy_kcal_per_mol": 0.85}